## Proton affinities of NC1CSC1NC(=O)NC1NCCCN1, calculated (gas phase, 298.15 K, machine-learned potential, ±0.03 eV)

{"ion_formed": "NC1CSC1NC(=O)NC1NCCC[NH2+]1", "atom": "N", "proton_affinity_ev": 10.230}
{"ion_formed": "[NH3+]C1CSC1NC(=O)NC1NCCCN1", "atom": "N", "proton_affinity_ev": 10.161}